Isomers (calculated, gas phase, 298.15 K, machine-learned potential, ±0.6 kcal/mol):

C11H14ClP:

isomer	relative enthalpy (kcal/mol)
CP(C)/C=C/c1cccc(CCl)c1	0.0
CP(C)/C=C/Cc1ccc(Cl)cc1	2.1
CP(C)[C@@H]1C[C@H]1c1ccc(Cl)cc1	7.5

C8H7F3O3:

isomer	relative enthalpy (kcal/mol)
CC(=O)c1cc(C(F)(F)F)c(CO)o1	0.0
C#CCCC(=O)/C=C(\O)OC(F)(F)F	24.8
CC#CCC(=O)C(=O)COC(F)(F)F	34.7
C#CCC(=O)O[C@@H](C=C)OC(F)(F)F	34.8

C14H19FN4O:

isomer	relative enthalpy (kcal/mol)
CCCCc1nc(/C(C)=N/O)cc(F)c1N(C)CC#N	0.0
C#C[C@@H]1C[C@H]([C@@H](N)Oc2cccnn2)CCC[C@]1(N)F	4.2